**Enthalpies of homolysis (computed, gas phase, 298.15 K, machine-learned potential, ±2 kJ/mol)**

COC(=O)CC(CO)CC(=O)O:

bond	radicals formed	enthalpy of homolysis (kJ/mol)
C-O	[CH3] (methyl radical) + [O]C(=O)CC(CO)CC(=O)O	371.8
C-O	C[O] (methoxy radical) + O=[C]CC(CO)CC(=O)O	424.9
C-C	CO[C]=O + [CH2]C(CO)CC(=O)O	396.2
C-C	[CH2]C(=O)OC + O=C(O)C[CH]CO	357.3
C-C	COC(=O)C[CH]CC(=O)O + [CH2]O	366.6
C-O	[CH2]C(CC(=O)O)CC(=O)OC + [OH] (hydroxyl radical)	402.2
C-C	COC(=O)C[CH]CO + [CH2]C(=O)O	356.6
C-C	[CH2]C(CO)CC(=O)OC + O=[C]O	391.2
C-O	COC(=O)CC(CO)C[C]=O + [OH] (hydroxyl radical)	459.6
C-H	[CH2]OC(=O)CC(CO)CC(=O)O + [H] (hydrogen atom)	418.0
C-H	COC(=O)[CH]C(CO)CC(=O)O + [H] (hydrogen atom)	401.3
C-H	COC(=O)C[C](CO)CC(=O)O + [H] (hydrogen atom)	400.8
C-H	COC(=O)CC([CH]O)CC(=O)O + [H] (hydrogen atom)	392.1
O-H	COC(=O)CC(C[O])CC(=O)O + [H] (hydrogen atom)	442.5
C-H	COC(=O)CC([CH]C(=O)O)CO + [H] (hydrogen atom)	396.4
O-H	COC(=O)CC(CO)CC([O])=O + [H] (hydrogen atom)	459.7

COC(=O)CC(CO)[Si](C)(C)C:

bond	radicals formed	enthalpy of homolysis (kJ/mol)
C-O	[CH3] (methyl radical) + C[Si](C)(C)C(CO)CC([O])=O	367.7
C-O	C[O] (methoxy radical) + C[Si](C)(C)C(CO)C[C]=O	420.7
C-C	CO[C]=O + [CH2]C(CO)[Si](C)(C)C	385.8
C-C	[CH2]C(=O)OC + C[Si](C)(C)[CH]CO	350.8
C-C	COC(=O)C[CH][Si](C)(C)C + [CH2]O	352.2
C-O	[CH2]C(CC(=O)OC)[Si](C)(C)C + [OH] (hydroxyl radical)	392.0
C-Si	COC(=O)C[CH]CO + C[Si](C)C	367.1
C-Si	COC(=O)CC(CO)[Si](C)C + [CH3] (methyl radical)	387.4
C-H	[CH2]OC(=O)CC(CO)[Si](C)(C)C + [H] (hydrogen atom)	416.8
C-H	COC(=O)[CH]C(CO)[Si](C)(C)C + [H] (hydrogen atom)	381.3
C-H	COC(=O)C[C](CO)[Si](C)(C)C + [H] (hydrogen atom)	396.2
C-H	COC(=O)CC([CH]O)[Si](C)(C)C + [H] (hydrogen atom)	388.3
O-H	COC(=O)CC(C[O])[Si](C)(C)C + [H] (hydrogen atom)	439.8
C-H	[CH2][Si](C)(C)C(CO)CC(=O)OC + [H] (hydrogen atom)	423.4